Calculated bond lengths and angles (gas phase, atoms numbered as in the SMILES, hydrogens last):

**O=[N+]([O-])[C@@H](CC[C@@H]1CCNN1)O/N=C/c1cnncn1**

bond: length (Å)
O1=N2: 1.225
N2-O3: 1.214
N2-C4: 1.525
C4-C5: 1.514
C5-C6: 1.527
C6-C7: 1.526
C7-C8: 1.531
C8-C9: 1.539
C9-N10: 1.483
N10-N11: 1.437
C4-O12: 1.391
O12-N13: 1.393
N13=C14: 1.276
C14-C15: 1.465
C15:C16: 1.403
C16:N17: 1.322
N17:N18: 1.338
N18:C19: 1.326
C19:N20: 1.339
N11-C7: 1.469
N20:C15: 1.325

angle: value (degrees)
O1-N2-O3: 125.7
O1-N2-C4: 116.1
O3-N2-C4: 118.2
N2-C4-C5: 108.7
N2-C4-O12: 108.9
C5-C4-O12: 107.3
C4-C5-C6: 115.3
C5-C6-C7: 114.3
C6-C7-C8: 111.5
C6-C7-N11: 111.3
C8-C7-N11: 104.1
C7-C8-C9: 102.8
C8-C9-N10: 106.1
C9-N10-N11: 108.2

**O=[N+]([O-])[C@@H](CC[C@H]1CCNN1)O/N=C/c1cnncn1**

bond: length (Å)
O1=N2: 1.215
N2-O3: 1.222
N2-C4: 1.525
C4-C5: 1.511
C5-C6: 1.524
C6-C7: 1.528
C7-C8: 1.531
C8-C9: 1.540
C9-N10: 1.483
N10-N11: 1.436
C4-O12: 1.389
O12-N13: 1.394
N13=C14: 1.276
C14-C15: 1.465
C15:C16: 1.403
C16:N17: 1.323
N17:N18: 1.338
N18:C19: 1.326
C19:N20: 1.339
N11-C7: 1.469
N20:C15: 1.325

angle: value (degrees)
O1-N2-O3: 126.1
O1-N2-C4: 118.1
O3-N2-C4: 115.8
N2-C4-C5: 109.1
N2-C4-O12: 109.2
C5-C4-O12: 107.8
C4-C5-C6: 114.6
C5-C6-C7: 114.5
C6-C7-C8: 111.1
C6-C7-N11: 110.5
C8-C7-N11: 104.4
C7-C8-C9: 102.9
C8-C9-N10: 106.3
C9-N10-N11: 108.2